Relaxed molecules, calculated positions (Å). Atoms in the order of the SMILES, hydrogens last

C=C(C)C[C@@H](C=O)c1ccc(F)cc1:

Bonds of each atom but hydrogen, with their lengths:
C1: C2 1.334, H15 1.080, H16 1.082
C2: C1 1.334, C3 1.501, C4 1.502
C3: C2 1.501, H17 1.093, H18 1.087, H19 1.092
C4: C2 1.502, C5 1.533, H20 1.089, H21 1.093
C5: C4 1.533, C6 1.513, C8 1.511, H22 1.095
C6: C5 1.513, O7 1.206, H23 1.106
O7: C6 1.206
C8: C5 1.511, C9 1.393, C14 1.397
C9: C8 1.393, C10 1.391, H24 1.081
C10: C9 1.391, C11 1.382, H25 1.079
C11: C10 1.382, F12 1.343, C13 1.383
F12: C11 1.343
C13: C11 1.383, C14 1.389, H26 1.078
C14: C8 1.397, C13 1.389, H27 1.083

27
C=C(C)C[C@@H](C=O)c1ccc(F)cc1
C 1.531 1.914 0.976
C 1.832 0.637 0.732
C 2.935 0.250 -0.209
C 1.080 -0.484 1.391
C 0.251 -1.307 0.398
C -0.424 -2.480 1.075
O -0.388 -2.700 2.260
C -0.803 -0.484 -0.305
C -0.710 -0.195 -1.665
C -1.663 0.596 -2.298
C -2.714 1.087 -1.546
F -3.639 1.852 -2.148
C -2.847 0.818 -0.196
C -1.883 0.029 0.418
H 2.073 2.720 0.503
H 0.734 2.180 1.657
H 2.552 -0.316 -1.062
H 3.450 1.127 -0.594
H 3.664 -0.388 0.294
H 0.417 -0.090 2.160
H 1.778 -1.160 1.892
H 0.901 -1.741 -0.369
H -0.992 -3.142 0.395
H 0.121 -0.583 -2.238
H -1.599 0.832 -3.349
H -3.685 1.220 0.351
H -1.972 -0.189 1.475

C=C[C@@H](CC(C)=O)OC/C=C/CCl:

Bonds of each atom but hydrogen, with their lengths:
C1: C2 1.331, H14 1.081, H15 1.080
C2: C1 1.331, C3 1.501, H16 1.085
C3: C2 1.501, C4 1.522, O8 1.418, H17 1.097
C4: C3 1.522, C5 1.520, H18 1.090, H19 1.091
C5: C4 1.520, C6 1.500, O7 1.212
C6: C5 1.500, H20 1.091, H21 1.085, H22 1.091
O7: C5 1.212
O8: C3 1.418, C9 1.410
C9: O8 1.410, C10 1.491, H23 1.097, H24 1.096
C10: C9 1.491, C11 1.331, H25 1.084
C11: C10 1.331, C12 1.485, H26 1.082
C12: C11 1.485, Cl13 1.799, H27 1.086, H28 1.086
Cl13: C12 1.799

28
C=C[C@@H](CC(C)=O)OC/C=C/CCl
C -2.256 1.854 -0.946
C -2.219 0.640 -1.491
C -1.199 -0.408 -1.152
C -0.221 -0.633 -2.296
C 0.691 -1.797 -1.944
C 2.158 -1.511 -1.813
O 0.220 -2.897 -1.749
O -0.407 -0.053 -0.031
C -1.023 -0.366 1.198
C -0.203 0.158 2.328
C 0.907 0.879 2.187
C 1.685 1.387 3.346
Cl 3.337 0.675 3.360
H -1.535 2.146 -0.196
H -3.005 2.574 -1.241
H -2.945 0.356 -2.245
H -1.702 -1.362 -0.953
H -0.768 -0.886 -3.204
H 0.341 0.286 -2.467
H 2.534 -1.057 -2.731
H 2.703 -2.422 -1.591
H 2.297 -0.784 -1.012
H -2.030 0.066 1.242
H -1.130 -1.453 1.291
H -0.565 -0.089 3.320
H 1.277 1.114 1.198
H 1.834 2.462 3.302
H 1.222 1.121 4.292

C[S@@](=O)C[C@@](N)(Cl)C#N:

Bonds of each atom but hydrogen, with their lengths:
C1: S2 1.792, H10 1.084, H11 1.089, H12 1.088
S2: C1 1.792, O3 1.488, C4 1.832
O3: S2 1.488
C4: S2 1.832, C5 1.530, H13 1.090, H14 1.089
C5: C4 1.530, N6 1.405, Cl7 1.860, C8 1.473
N6: C5 1.405, H15 1.016, H16 1.008
Cl7: C5 1.860
C8: C5 1.473, N9 1.156
N9: C8 1.156

16
C[S@@](=O)C[C@@](N)(Cl)C#N
C 2.084 0.396 1.210
S 0.362 0.791 1.511
O 0.079 2.059 0.786
C -0.443 -0.585 0.608
C -0.783 -0.352 -0.865
N -1.618 0.765 -1.034
Cl 0.797 -0.282 -1.843
C -1.450 -1.561 -1.378
N -1.982 -2.520 -1.742
H 2.303 0.449 0.150
H 2.294 -0.592 1.616
H 2.647 1.147 1.760
H -1.390 -0.739 1.126
H 0.176 -1.473 0.727
H -1.189 1.595 -0.636
H -1.890 0.901 -1.995

C=CN(C)Cc1ccc(OC)cc1:

Bonds of each atom but hydrogen, with their lengths:
C1: C2 1.341, H14 1.079, H15 1.078
C2: C1 1.341, N3 1.384, H16 1.085
N3: C2 1.384, C4 1.445, C5 1.454
C4: N3 1.445, H17 1.098, H18 1.088, H19 1.087
C5: N3 1.454, C6 1.506, H20 1.092, H21 1.100
C6: C5 1.506, C7 1.399, C13 1.385
C7: C6 1.399, C8 1.382, H22 1.082
C8: C7 1.382, C9 1.398, H23 1.081
C9: C8 1.398, O10 1.360, C12 1.390
O10: C9 1.360, C11 1.414
C11: O10 1.414, H24 1.092, H25 1.084, H26 1.091
C12: C9 1.390, C13 1.397, H27 1.079
C13: C6 1.385, C12 1.397, H28 1.083

28
C=CN(C)Cc1ccc(OC)cc1
C -1.607 2.089 3.991
C -1.061 1.044 3.352
N -0.744 0.961 2.007
C -0.859 2.183 1.244
C 0.420 0.152 1.684
C 0.371 -0.395 0.282
C -0.783 -1.026 -0.194
C -0.828 -1.559 -1.468
C 0.289 -1.474 -2.304
O 0.146 -2.027 -3.538
C 1.260 -1.949 -4.405
C 1.444 -0.847 -1.850
C 1.468 -0.311 -0.560
H -1.871 1.987 5.032
H -1.816 3.029 3.506
H -0.860 0.128 3.897
H -0.177 2.962 1.611
H -1.878 2.560 1.308
H -0.632 1.974 0.202
H 0.446 -0.673 2.399
H 1.352 0.720 1.818
H -1.653 -1.083 0.446
H -1.717 -2.047 -1.843
H 2.123 -2.471 -3.987
H 0.956 -2.433 -5.326
H 1.529 -0.912 -4.610
H 2.318 -0.762 -2.477
H 2.368 0.183 -0.216

C=CCN/C=C/CCl:

Bonds of each atom but hydrogen, with their lengths:
C1: C2 1.332, H9 1.080, H10 1.082
C2: C1 1.332, C3 1.495, H11 1.083
C3: C2 1.495, N4 1.449, H12 1.092, H13 1.096
N4: C3 1.449, C5 1.377, H14 1.006
C5: N4 1.377, C6 1.342, H15 1.084
C6: C5 1.342, C7 1.478, H16 1.082
C7: C6 1.478, Cl8 1.816, H17 1.085, H18 1.087
Cl8: C7 1.816

18
C=CCN/C=C/CCl
C -1.451 3.232 -0.207
C -1.645 1.927 -0.387
C -0.538 0.923 -0.419
N -0.720 -0.052 0.637
C 0.175 -1.091 0.764
C 1.119 -1.447 -0.121
C 1.953 -2.647 0.101
Cl 1.507 -4.003 -1.021
H -2.277 3.928 -0.195
H -0.456 3.636 -0.076
H -2.649 1.539 -0.511
H -0.556 0.386 -1.370
H 0.433 1.426 -0.346
H -1.044 0.334 1.508
H 0.043 -1.676 1.667
H 1.272 -0.894 -1.038
H 3.006 -2.471 -0.093
H 1.831 -3.044 1.105

O/C(=C\C(F)(F)F)Cc1ccncc1:

Bonds of each atom but hydrogen, with their lengths:
O1: C2 1.350, H15 0.962
C2: O1 1.350, C3 1.339, C8 1.503
C3: C2 1.339, C4 1.481, H16 1.079
C4: C3 1.481, F5 1.338, F6 1.356, F7 1.338
F5: C4 1.338
F6: C4 1.356
F7: C4 1.338
C8: C2 1.503, C9 1.500, H17 1.092, H18 1.092
C9: C8 1.500, C10 1.391, C14 1.391
C10: C9 1.391, C11 1.389, H19 1.083
C11: C10 1.389, N12 1.335, H20 1.082
N12: C11 1.335, C13 1.336
C13: N12 1.336, C14 1.390, H21 1.082
C14: C9 1.391, C13 1.390, H22 1.081

22
O/C(=C\C(F)(F)F)Cc1ccncc1
O 2.756 1.077 0.404
C 1.461 0.739 0.227
C 0.417 1.574 0.155
C 0.457 3.051 0.253
F -0.017 3.640 -0.851
F 1.708 3.541 0.437
F -0.279 3.507 1.273
C 1.344 -0.755 0.116
C -0.051 -1.267 -0.088
C -0.870 -1.582 0.991
C -2.163 -2.031 0.752
N -2.683 -2.182 -0.468
C -1.890 -1.879 -1.499
C -0.584 -1.423 -1.363
H 2.835 2.033 0.474
H -0.571 1.166 0.011
H 1.778 -1.179 1.024
H 1.988 -1.066 -0.709
H -0.509 -1.481 2.007
H -2.813 -2.282 1.580
H -2.322 -2.008 -2.483
H 0.005 -1.194 -2.240